Electron affinities of radicals, computed (gas phase, 298.15 K, ±0.019 eV)

radical,anion,electron affinity (eV)
[NH]CCC#CCCl,[NH-]CCC#CCCl,1.106